## Bond lengths and angles, calculated (gas phase, atoms numbered as in the SMILES, hydrogens last)

### NC(=O)[C@@H]1C[C@@H](Cl)C(=O)O1

bond: length (Å)
N1-C2: 1.348
C2=O3: 1.215
C2-C4: 1.515
C4-C5: 1.529
C5-C6: 1.512
C6-Cl7: 1.786
C6-C8: 1.524
C8=O9: 1.190
C8-O10: 1.361
O10-C4: 1.439

angle: value (degrees)
N1-C2-O3: 124.9
N1-C2-C4: 115.9
O3-C2-C4: 119.1
C2-C4-C5: 112.2
C2-C4-O10: 111.5
C5-C4-O10: 105.1
C4-C5-C6: 101.6
C5-C6-Cl7: 111.3
C5-C6-C8: 102.8
Cl7-C6-C8: 107.1
C6-C8-O9: 128.6
C6-C8-O10: 108.4
O9-C8-O10: 123.0
C8-O10-C4: 110.8

### NC(=O)[C@@H]1C[C@H](Cl)C(=O)O1

bond: length (Å)
N1-C2: 1.347
C2=O3: 1.215
C2-C4: 1.526
C4-C5: 1.529
C5-C6: 1.513
C6-Cl7: 1.786
C6-C8: 1.524
C8=O9: 1.191
C8-O10: 1.362
O10-C4: 1.438

angle: value (degrees)
N1-C2-O3: 124.9
N1-C2-C4: 115.7
O3-C2-C4: 119.3
C2-C4-C5: 112.9
C2-C4-O10: 112.1
C5-C4-O10: 105.7
C4-C5-C6: 102.4
C5-C6-Cl7: 111.8
C5-C6-C8: 103.4
Cl7-C6-C8: 106.9
C6-C8-O9: 128.5
C6-C8-O10: 108.7
O9-C8-O10: 122.8
C8-O10-C4: 111.1

### NC(=O)[C@@H]1C[C@@H](F)OC1=O

bond: length (Å)
N1-C2: 1.352
C2=O3: 1.214
C2-C4: 1.527
C4-C5: 1.519
C5-C6: 1.514
C6-F7: 1.372
C6-O8: 1.408
O8-C9: 1.360
C9=O10: 1.196
C9-C4: 1.519

angle: value (degrees)
N1-C2-O3: 124.5
N1-C2-C4: 114.8
O3-C2-C4: 120.6
C2-C4-C5: 113.9
C2-C4-C9: 114.4
C5-C4-C9: 103.2
C4-C5-C6: 102.2
C5-C6-F7: 110.0
C5-C6-O8: 106.7
F7-C6-O8: 107.6
C6-O8-C9: 110.3
O8-C9-O10: 122.1
O8-C9-C4: 109.4
O10-C9-C4: 128.5

### NC(=O)[C@@H]1C[C@H](N)C(=O)O1

bond: length (Å)
N1-C2: 1.348
C2=O3: 1.215
C2-C4: 1.515
C4-C5: 1.527
C5-C6: 1.519
C6-N7: 1.443
C6-C8: 1.527
C8=O9: 1.194
C8-O10: 1.363
O10-C4: 1.442

angle: value (degrees)
N1-C2-O3: 124.8
N1-C2-C4: 115.8
O3-C2-C4: 119.3
C2-C4-C5: 112.4
C2-C4-O10: 111.2
C5-C4-O10: 105.5
C4-C5-C6: 101.9
C5-C6-N7: 114.5
C5-C6-C8: 101.9
N7-C6-C8: 115.7
C6-C8-O9: 128.3
C6-C8-O10: 109.3
O9-C8-O10: 122.4
C8-O10-C4: 110.1